**Computed conformers (gas phase, atoms numbered as in the SMILES, hydrogens last, ±0.4 kJ/mol)**

C=C[C@H](OC/C=C\Oc1ccccc1)C(N)=O:

conformer	shape	relative energy (kJ/mol)
1	C1-C2-C3-O4 -4°; C2-C3-O4-C5 144°; C3-O4-C5-C6 62°; O4-C5-C6-C7 -108°; C6-C7-O8-C9 150°	0.00
2	C1-C2-C3-O4 -3°; C2-C3-O4-C5 159°; C3-O4-C5-C6 176°; O4-C5-C6-C7 -75°; C6-C7-O8-C9 -151°	3.90
3	C1-C2-C3-O4 3°; C2-C3-O4-C5 86°; C3-O4-C5-C6 75°; O4-C5-C6-C7 -107°; C6-C7-O8-C9 -152°	5.03
4	C1-C2-C3-O4 -111°; C2-C3-O4-C5 79°; C3-O4-C5-C6 75°; O4-C5-C6-C7 -113°; C6-C7-O8-C9 -152°	6.38
5	C1-C2-C3-O4 -120°; C2-C3-O4-C5 77°; C3-O4-C5-C6 73°; O4-C5-C6-C7 -113°; C6-C7-O8-C9 -150°	6.41

C=C[C@H](OC/C=C\Oc1ccccc1)[C@H]1CO1:

conformer	shape	relative energy (kJ/mol)
1	C1-C2-C3-O4 -121°; C2-C3-O4-C5 78°; C3-O4-C5-C6 74°; O4-C5-C6-C7 -115°; C6-C7-O8-C9 144°	0.00
2	C1-C2-C3-O4 -4°; C2-C3-O4-C5 160°; C3-O4-C5-C6 -72°; O4-C5-C6-C7 121°; C6-C7-O8-C9 -148°	0.08
3	C1-C2-C3-O4 -117°; C2-C3-O4-C5 81°; C3-O4-C5-C6 72°; O4-C5-C6-C7 -115°; C6-C7-O8-C9 -151°	2.96
4	C1-C2-C3-O4 5°; C2-C3-O4-C5 91°; C3-O4-C5-C6 74°; O4-C5-C6-C7 -121°; C6-C7-O8-C9 147°	4.70
5	C1-C2-C3-O4 -3°; C2-C3-O4-C5 145°; C3-O4-C5-C6 -74°; O4-C5-C6-C7 111°; C6-C7-O8-C9 153°	5.13

C=C[C@H](OC/C=C\Oc1ccccc1)[C@@H]1CO1:

conformer	shape	relative energy (kJ/mol)
1	C1-C2-C3-O4 -122°; C2-C3-O4-C5 85°; C3-O4-C5-C6 80°; O4-C5-C6-C7 -102°; C6-C7-O8-C9 133°	0.00
2	C1-C2-C3-O4 0°; C2-C3-O4-C5 159°; C3-O4-C5-C6 -73°; O4-C5-C6-C7 109°; C6-C7-O8-C9 -127°	0.57
3	C1-C2-C3-O4 3°; C2-C3-O4-C5 172°; C3-O4-C5-C6 -172°; O4-C5-C6-C7 -130°; C6-C7-O8-C9 146°	7.22
4	C1-C2-C3-O4 6°; C2-C3-O4-C5 81°; C3-O4-C5-C6 -171°; O4-C5-C6-C7 120°; C6-C7-O8-C9 -145°	8.88
5	C1-C2-C3-O4 -138°; C2-C3-O4-C5 70°; C3-O4-C5-C6 -180°; O4-C5-C6-C7 -124°; C6-C7-O8-C9 -152°	13.24

C=C[C@H](OC/C=C/P(C)C)C(=C)C:

conformer	shape	relative energy (kJ/mol)
1	C1-C2-C3-O4 0°; C2-C3-O4-C5 170°; C3-O4-C5-C6 174°; O4-C5-C6-C7 -4°; C6-C7-P8-C9 127°	0.00
2	C1-C2-C3-O4 3°; C2-C3-O4-C5 171°; C3-O4-C5-C6 -178°; O4-C5-C6-C7 1°; C6-C7-P8-C9 -127°	0.05
3	C1-C2-C3-O4 -127°; C2-C3-O4-C5 156°; C3-O4-C5-C6 -80°; O4-C5-C6-C7 -5°; C6-C7-P8-C9 -127°	2.69
4	C1-C2-C3-O4 -124°; C2-C3-O4-C5 69°; C3-O4-C5-C6 174°; O4-C5-C6-C7 0°; C6-C7-P8-C9 130°	5.00
5	C1-C2-C3-O4 0°; C2-C3-O4-C5 143°; C3-O4-C5-C6 67°; O4-C5-C6-C7 -126°; C6-C7-P8-C9 -124°	6.82

C=C[C@H](OC/C=C/P(C)C)C(C)C:

conformer	shape	relative energy (kJ/mol)
1	C1-C2-C3-O4 -119°; C2-C3-O4-C5 68°; C3-O4-C5-C6 79°; O4-C5-C6-C7 9°; C6-C7-P8-C9 -134°	0.00
2	C1-C2-C3-O4 -126°; C2-C3-O4-C5 74°; C3-O4-C5-C6 81°; O4-C5-C6-C7 6°; C6-C7-P8-C9 -132°	1.49
3	C1-C2-C3-O4 -127°; C2-C3-O4-C5 68°; C3-O4-C5-C6 67°; O4-C5-C6-C7 -125°; C6-C7-P8-C9 -131°	1.90
4	C1-C2-C3-O4 8°; C2-C3-O4-C5 83°; C3-O4-C5-C6 75°; O4-C5-C6-C7 -126°; C6-C7-P8-C9 -134°	2.54
5	C1-C2-C3-O4 13°; C2-C3-O4-C5 80°; C3-O4-C5-C6 74°; O4-C5-C6-C7 -124°; C6-C7-P8-C9 -130°	4.79

C=C[C@H](OC/C=C\P(C)C)C(C)C:

conformer	shape	relative energy (kJ/mol)
1	C1-C2-C3-O4 -124°; C2-C3-O4-C5 79°; C3-O4-C5-C6 81°; O4-C5-C6-C7 -117°; C6-C7-P8-C9 -134°	0.00
2	C1-C2-C3-O4 8°; C2-C3-O4-C5 84°; C3-O4-C5-C6 78°; O4-C5-C6-C7 -124°; C6-C7-P8-C9 -120°	0.95
3	C1-C2-C3-O4 9°; C2-C3-O4-C5 83°; C3-O4-C5-C6 78°; O4-C5-C6-C7 -128°; C6-C7-P8-C9 -86°	2.42
4	C1-C2-C3-O4 -115°; C2-C3-O4-C5 71°; C3-O4-C5-C6 174°; O4-C5-C6-C7 107°; C6-C7-P8-C9 -75°	2.90
5	C1-C2-C3-O4 -128°; C2-C3-O4-C5 66°; C3-O4-C5-C6 175°; O4-C5-C6-C7 96°; C6-C7-P8-C9 178°	4.32